Bonds broken and formed (calculated, isolated molecules, 298.15 K, bond dissociation enthalpies in kJ/mol, machine-learned potential, ±1.9 kJ/mol):

ClCC1=CCCC1 + F → FC1CCC=C1CCl + [H][H]
Broken: C-H in ClCC1=CCCC1 361, F-H in F 570
Formed: C-F in FC1CCC=C1CCl 425, H-H in [H][H] 435
ΔH = 931 - 860 = 71 kJ/mol